**Reaction energies (computed, isolated molecules, 298.15 K, from a machine-learned potential, ±2 kJ/mol)**

reaction,heat of reaction (kJ/mol),ΔG (kJ/mol),log10 K
CC#CC(O)C=CCF + BrBr ⇌ CC#CC(O)C(Br)C(Br)CF,-120,-69,12.1
CC#CC=CC(O)CF ⇌ CC#CC=CC(=O)CF + [H][H],68,28,-5.0
CC#CC=CC(O)S + O ⇌ CC#CC(O)CC(O)S,-30,16,-2.8
CC(=O)C(O)C=CC=O + C ⇌ CC + O=CC=CC(O)C=O,46,43,-7.6